Calculated positions (Å), a relaxed molecule. Atoms in the order of the SMILES, hydrogens last

O=C1C[C@@H](c2ccccc2)N1:

Double bond: O1=C2
Aromatic bonds: C5:C6, C5:C10, C6:C7, C7:C8, C8:C9, C9:C10

Angles: O1–C2–C3 136°, O1–C2–N11 133°, C3–C2–N11 91°, C2–C3–C4 86°, C3–C4–C5 117°, C3–C4–N11 87°, C5–C4–N11 116°, C4–C5–C6 121°, C4–C5–C10 120°, C6–C5–C10 119°, C5–C6–C7 120°, C6–C7–C8 120°, C7–C8–C9 120°, C8–C9–C10 120°, C5–C10–C9 121°, C2–N11–C4 96°

20
O=C1C[C@@H](c2ccccc2)N1
O -1.942 -0.077 3.610
C -1.493 0.277 2.555
C -0.240 1.028 2.082
C -0.848 0.913 0.651
C -0.034 0.177 -0.373
C 0.136 -1.205 -0.302
C 0.939 -1.861 -1.228
C 1.582 -1.143 -2.231
C 1.414 0.235 -2.309
C 0.606 0.889 -1.385
N -1.944 0.162 1.266
H -0.148 2.035 2.477
H 0.686 0.475 2.219
H -1.168 1.877 0.254
H -0.368 -1.765 0.473
H 1.061 -2.934 -1.167
H 2.204 -1.656 -2.951
H 1.904 0.798 -3.090
H 0.470 1.960 -1.451
H -2.815 -0.183 0.896